Heats of reaction (computed, gas phase, 298.15 K, from a machine-learned potential, ±0.03 eV)

reaction,reaction enthalpy (eV)
c1nnc2oncc2n1 + O[N+](=O)[O-] -> O=[N+]([O-])c1noc2nncnc12 + O,-0.650
c1nnc2oncc2n1 + O[N+](=O)[O-] -> O=[N+]([O-])c1nnc2oncc2n1 + O,-0.839
c1nnc2scnc2n1 + ClCl -> Clc1nc2ncnnc2s1 + Cl,-1.186
c1nnc2scnc2n1 + O[N+](=O)[O-] -> O=[N+]([O-])c1nc2ncnnc2s1 + O,-0.880
c1nncc2[nH]ncc12 + O[N+](=O)[O-] -> O=[N+]([O-])c1nncc2cn[nH]c12 + O,-1.222
c1nncc2[nH]ncc12 + ClCl -> Clc1n[nH]c2cnncc12 + Cl,-1.151
c1nncc2[nH]nnc12 + O[N+](=O)[O-] -> O=[N+]([O-])c1nncc2[nH]nnc12 + O,-0.887
c1nncc2[nH]nnc12 + ClCl -> Clc1nncc2nn[nH]c12 + Cl,-1.277